**Computed bond lengths and angles (isolated molecules, atoms numbered as in the SMILES, hydrogens last)**

FC(F)[C@@]12CCCC[C@@H]1[C@@](F)(C(F)(F)F)NC2

bond: length (Å)
F1-C2: 1.362
C2-F3: 1.362
C2-C4: 1.514
C4-C5: 1.535
C5-C6: 1.525
C6-C7: 1.523
C7-C8: 1.526
C8-C9: 1.529
C9-C10: 1.536
C10-F11: 1.397
C10-C12: 1.532
C12-F13: 1.337
C12-F14: 1.335
C12-F15: 1.331
C10-N16: 1.408
N16-C17: 1.459
C9-C4: 1.544
C17-C4: 1.529

angle: value (degrees)
F1-C2-F3: 106.5
F1-C2-C4: 109.7
F3-C2-C4: 111.3
C2-C4-C5: 109.7
C2-C4-C9: 111.3
C2-C4-C17: 111.0
C5-C4-C9: 111.8
C5-C4-C17: 110.8
C9-C4-C17: 102.1
C4-C5-C6: 113.1
C5-C6-C7: 110.5
C6-C7-C8: 111.2
C7-C8-C9: 114.2
C8-C9-C10: 116.1

FC(F)[C@@]12CCCC[C@@H]1[C@](F)(C(F)(F)F)NC2

bond: length (Å)
F1-C2: 1.360
C2-F3: 1.365
C2-C4: 1.528
C4-C5: 1.535
C5-C6: 1.521
C6-C7: 1.519
C7-C8: 1.520
C8-C9: 1.533
C9-C10: 1.530
C10-F11: 1.421
C10-C12: 1.534
C12-F13: 1.330
C12-F14: 1.336
C12-F15: 1.332
C10-N16: 1.397
N16-C17: 1.465
C9-C4: 1.554
C17-C4: 1.539

angle: value (degrees)
F1-C2-F3: 106.6
F1-C2-C4: 110.4
F3-C2-C4: 109.5
C2-C4-C5: 107.5
C2-C4-C9: 110.1
C2-C4-C17: 108.0
C5-C4-C9: 114.8
C5-C4-C17: 113.7
C9-C4-C17: 102.7
C4-C5-C6: 114.2
C5-C6-C7: 110.1
C6-C7-C8: 109.2
C7-C8-C9: 112.2
C8-C9-C10: 112.4

FC(F)[C@@]12CCCC[C@H]1[C@@](F)(C(F)(F)F)NC2

bond: length (Å)
F1-C2: 1.366
C2-F3: 1.360
C2-C4: 1.528
C4-C5: 1.528
C5-C6: 1.536
C6-C7: 1.532
C7-C8: 1.535
C8-C9: 1.518
C9-C10: 1.529
C10-F11: 1.402
C10-C12: 1.530
C12-F13: 1.330
C12-F14: 1.333
C12-F15: 1.336
C10-N16: 1.416
N16-C17: 1.467
C9-C4: 1.539
C17-C4: 1.533

angle: value (degrees)
F1-C2-F3: 106.2
F1-C2-C4: 108.5
F3-C2-C4: 113.3
C2-C4-C5: 111.9
C2-C4-C9: 115.7
C2-C4-C17: 105.3
C5-C4-C9: 107.5
C5-C4-C17: 117.3
C9-C4-C17: 98.9
C4-C5-C6: 111.5
C5-C6-C7: 113.4
C6-C7-C8: 113.8
C7-C8-C9: 106.5
C8-C9-C10: 124.1

FC(F)[C@@]12CCCC[C@H]1[C@](F)(C(F)(F)F)NC2

bond: length (Å)
F1-C2: 1.359
C2-F3: 1.366
C2-C4: 1.530
C4-C5: 1.526
C5-C6: 1.536
C6-C7: 1.531
C7-C8: 1.534
C8-C9: 1.516
C9-C10: 1.520
C10-F11: 1.399
C10-C12: 1.528
C12-F13: 1.338
C12-F14: 1.335
C12-F15: 1.328
C10-N16: 1.414
N16-C17: 1.467
C9-C4: 1.539
C17-C4: 1.532

angle: value (degrees)
F1-C2-F3: 106.1
F1-C2-C4: 113.3
F3-C2-C4: 108.5
C2-C4-C5: 112.2
C2-C4-C9: 114.4
C2-C4-C17: 105.4
C5-C4-C9: 108.4
C5-C4-C17: 117.0
C9-C4-C17: 98.9
C4-C5-C6: 111.7
C5-C6-C7: 113.1
C6-C7-C8: 113.5
C7-C8-C9: 106.9
C8-C9-C10: 122.0

COc1cc(S(C)(=O)=O)no1

bond: length (Å)
C1-O2: 1.429
O2-C3: 1.318
C3:C4: 1.362
C4:C5: 1.415
C5-S6: 1.767
S6-C7: 1.758
S6=O8: 1.430
S6=O9: 1.430
C5:N10: 1.306
N10:O11: 1.400
O11:C3: 1.337

angle: value (degrees)
C1-O2-C3: 113.8
O2-C3-C4: 134.4
O2-C3-O11: 113.8
C4-C3-O11: 111.7
C3-C4-C5: 101.5
C4-C5-S6: 125.8
C4-C5-N10: 113.9
S6-C5-N10: 120.3
C5-S6-C7: 103.0
C5-S6-O8: 107.0
C5-S6-O9: 106.9
C7-S6-O8: 109.3
C7-S6-O9: 109.3
O8-S6-O9: 119.9

O=C[C@@H]1OCC[C@@H]1Oc1cnns1

bond: length (Å)
O1=C2: 1.204
C2-C3: 1.517
C3-O4: 1.416
O4-C5: 1.432
C5-C6: 1.522
C6-C7: 1.520
C7-O8: 1.438
O8-C9: 1.339
C9:C10: 1.373
C10:N11: 1.364
N11:N12: 1.282
N12:S13: 1.699
C7-C3: 1.524
S13:C9: 1.703

angle: value (degrees)
O1-C2-C3: 122.1
C2-C3-O4: 110.5
C2-C3-C7: 112.2
O4-C3-C7: 106.6
C3-O4-C5: 110.0
O4-C5-C6: 105.4
C5-C6-C7: 101.4
C6-C7-O8: 110.6
C6-C7-C3: 101.7
O8-C7-C3: 106.7
C7-O8-C9: 115.8
O8-C9-C10: 131.3
O8-C9-S13: 120.5
C10-C9-S13: 108.2